Electron affinities of radicals (computed, gas phase, 298.15 K, ±0.5 kcal/mol):

radical: anion | electron affinity (kcal/mol)
- C=C[C](COC)S(C)=O: C=C[C-](COC)S(C)=O | 42.0
- [CH2]S(=O)C(C=C)COC: C=CC(COC)S([CH2-])=O | 42.8